Computed tautomeric equilibria (gas phase, 298.15 K, ±0.4 kcal/mol)

tautomer A	tautomer B	ΔH (A to B) (kcal/mol)	ΔG (A to B) (kcal/mol)
C#Cc1nccc(O)n1	C#Cc1nc(=O)cc[nH]1	8.1	7.6
C#Cc1nccc(O)n1	C#Cc1nccc(=O)[nH]1	-0.8	-1.0
CC(F)CC(N)=O	CC(F)CC(=N)O	12.4	12.3
CC(F)CC(N)=O	CC(F)C=C(N)O	21.6	21.8
CC(=O)CC(O)P(C)C	CC(O)=CC(O)P(C)C	9.7	10.5
CC(=O)CC(O)P(C)C	C=C(O)CC(O)P(C)C	13.3	14.2
CC(=O)CC(O)C(F)F	CC(O)=CC(O)C(F)F	9.9	10.4
CC(=O)CC(O)C(F)F	C=C(O)CC(O)C(F)F	12.2	13.1